# Enthalpies of isomers of C8H16BrNO2S, computed (isolated molecules, 298.15 K, machine-learned potential, ±1 kJ/mol)

isomer	relative enthalpy (kJ/mol)
ONCCO[C@H]1CCSC[C@@H]1CBr	0
ONCCO[C@H]1CCSC[C@H]1CBr	0